**Computed conformers (isolated molecules, atoms numbered as in the SMILES, hydrogens last, machine-learned potential, ±0.4 kJ/mol)**

O[C@@H]1CCC[C@H](Cl)N1

conformer: shape | relative energy (kJ/mol)
1: H9-O1-C2-C3 78°; O1 on C2 axial; Cl7 on C6 axial | 0.0
2: H9-O1-C2-C3 -64°; O1 on C2 axial; Cl7 on C6 axial | 18.0
3: H9-O1-C2-C3 68°; O1 on C2 equatorial; Cl7 on C6 equatorial | 20.3
4: H9-O1-C2-C3 -74°; O1 on C2 equatorial; Cl7 on C6 equatorial | 32.9

18
O[C@@H]1CCC[C@H](Cl)N1 conformer 1, 0.0 kJ/mol
O 0.9042 0.2230 2.0313
C 1.0716 -0.4837 0.8147
C 1.3416 0.4410 -0.3638
C 0.0768 1.1540 -0.8228
C -0.9950 0.1258 -1.1545
C -1.2284 -0.8092 0.0123
Cl -2.1952 0.1778 1.3190
N -0.0400 -1.3637 0.5070
H 0.0156 0.5947 2.0441
H 1.9401 -1.1174 0.9838
H 1.7395 -0.1605 -1.1840
H 2.1096 1.1505 -0.0619
H -0.2861 1.8215 -0.0396
H 0.2852 1.7714 -1.6954
H -0.6622 -0.4945 -1.9909
H -1.9352 0.5956 -1.4325
H -1.9428 -1.5924 -0.2113
H -0.1994 -2.0339 1.2444

18
O[C@@H]1CCC[C@H](Cl)N1 conformer 2, 18.0 kJ/mol
O 0.1244 -1.9240 -0.9341
C 0.0608 -1.3155 0.3559
C -1.1959 -0.4736 0.5143
C -1.1197 0.7887 -0.3325
C 0.1176 1.5789 0.0650
C 1.3682 0.7356 -0.0804
Cl 1.7860 0.6218 -1.8814
N 1.2369 -0.5190 0.5657
H -0.6120 -2.5354 -1.0108
H 0.0784 -2.1007 1.1161
H -1.3019 -0.2095 1.5690
H -2.0587 -1.0829 0.2412
H -1.0583 0.5234 -1.3882
H -2.0141 1.3946 -0.1929
H 0.0459 1.8680 1.1171
H 0.2272 2.4832 -0.5287
H 2.2406 1.2425 0.3173
H 2.0745 -1.0762 0.4872

18
O[C@@H]1CCC[C@H](Cl)N1 conformer 3, 20.3 kJ/mol
O 1.2292 -0.2650 2.3275
C 0.6341 0.2252 1.1547
C -0.8562 -0.0458 1.0866
C -1.4271 0.4349 -0.2419
C -0.6758 -0.2120 -1.4012
C 0.8018 0.0786 -1.2602
Cl 1.7309 -0.7295 -2.5580
N 1.2920 -0.4034 0.0126
H 1.1940 -1.2249 2.2726
H 0.8065 1.3090 1.1853
H -1.0072 -1.1236 1.1878
H -1.3397 0.4443 1.9306
H -1.3343 1.5226 -0.3082
H -2.4900 0.2055 -0.3081
H -0.8116 -1.2940 -1.3856
H -1.0258 0.1630 -2.3616
H 0.9904 1.1467 -1.4133
H 2.2887 -0.2317 0.0803

18
O[C@@H]1CCC[C@H](Cl)N1 conformer 4, 32.9 kJ/mol
O 1.5328 -1.7403 1.1863
C 0.9114 -0.8607 0.2744
C 0.9970 0.5918 0.7004
C 0.1746 1.4626 -0.2427
C -1.2615 0.9515 -0.3173
C -1.2555 -0.5128 -0.7006
Cl -2.9191 -1.1675 -0.7090
N -0.4783 -1.2716 0.2507
H 2.4824 -1.6489 1.0879
H 1.3840 -0.9734 -0.7179
H 0.6120 0.6555 1.7189
H 2.0423 0.9053 0.7081
H 0.6204 1.4439 -1.2415
H 0.1854 2.5009 0.0868
H -1.7469 1.0414 0.6549
H -1.8441 1.5139 -1.0454
H -0.9089 -0.6307 -1.7341
H -0.5279 -2.2610 0.0399

O[C@@H]1CCC[C@H](F)N1

1: H9-O1-C2-C3 80°; O1 on C2 axial; F7 on C6 axial | 0.0
2: H9-O1-C2-C3 -66°; O1 on C2 axial; F7 on C6 axial | 16.5
3: H9-O1-C2-C3 69°; O1 on C2 equatorial; F7 on C6 equatorial | 22.2
4: H9-O1-C2-C3 172°; O1 on C2 equatorial; F7 on C6 equatorial | 25.4

18
O[C@@H]1CCC[C@H](F)N1 conformer 1, 0.0 kJ/mol
O 0.7039 -0.9155 -1.8834
C 1.1185 -0.0034 -0.8762
C 1.1897 -0.6601 0.4954
C -0.2004 -0.9183 1.0611
C -0.9907 0.3835 1.0954
C -1.0053 1.0293 -0.2704
F -1.8172 0.1904 -1.1092
N 0.2893 1.1826 -0.8077
H -0.2530 -0.9944 -1.8264
H 2.1141 0.3117 -1.1827
H 1.7402 0.0058 1.1637
H 1.7540 -1.5856 0.3983
H -0.7245 -1.6492 0.4433
H -0.1309 -1.3430 2.0618
H -0.5265 1.0865 1.7893
H -2.0185 0.2211 1.4147
H -1.5169 1.9884 -0.2755
H 0.2741 1.6701 -1.6917

18
O[C@@H]1CCC[C@H](F)N1 conformer 2, 16.5 kJ/mol
O -0.4983 -0.2858 -2.0590
C -0.7325 0.6072 -0.9677
C 0.5702 1.1730 -0.4237
C 1.3733 0.0943 0.2882
C 0.5316 -0.4945 1.4111
C -0.7748 -1.0312 0.8707
F -0.4863 -2.2170 0.1646
N -1.4524 -0.0798 0.0660
H -0.1337 0.2240 -2.7864
H -1.3744 1.4216 -1.3135
H 1.1354 1.6088 -1.2488
H 0.3285 1.9802 0.2713
H 1.6366 -0.6921 -0.4191
H 2.2997 0.5077 0.6852
H 1.0499 -1.3075 1.9158
H 0.3029 0.2737 2.1521
H -1.4460 -1.3405 1.6704
H -2.3297 -0.4419 -0.2771

18
O[C@@H]1CCC[C@H](F)N1 conformer 3, 22.2 kJ/mol
O -1.0471 1.8851 1.5179
C -0.7399 0.6796 0.8661
C 0.6532 0.1724 1.1858
C 0.9592 -1.0889 0.3874
C 0.7768 -0.8194 -1.1019
C -0.6135 -0.2942 -1.3553
F -0.7516 0.0617 -2.6839
N -0.8618 0.8908 -0.5715
H -0.4903 2.5604 1.1190
H -1.4816 -0.0361 1.2440
H 0.7204 -0.0062 2.2582
H 1.3666 0.9589 0.9274
H 1.9722 -1.4346 0.5882
H 0.2852 -1.8916 0.7006
H 0.9291 -1.7208 -1.6940
H 1.4827 -0.0605 -1.4412
H -1.3603 -1.0810 -1.1809
H -1.7993 1.2244 -0.7659

18
O[C@@H]1CCC[C@H](F)N1 conformer 4, 25.4 kJ/mol
O -0.7785 0.1562 -2.4913
C -0.4359 -0.2900 -1.2064
C -1.2692 0.4717 -0.1943
C -0.8518 0.0760 1.2206
C 0.6572 0.2277 1.4167
C 1.3801 -0.5268 0.3217
F 2.7400 -0.3331 0.4485
N 0.9971 -0.1071 -1.0049
H -0.1565 -0.2509 -3.1007
H -0.6312 -1.3650 -1.0990
H -2.3271 0.2707 -0.3613
H -1.1036 1.5392 -0.3595
H -1.1346 -0.9645 1.4032
H -1.3866 0.6768 1.9546
H 0.9662 -0.1459 2.3927
H 0.9476 1.2792 1.3509
H 1.1889 -1.6002 0.4040
H 1.1978 0.8861 -1.0956

O[C@@H]1CCC[C@@H](S)N1

1: H9-O1-C2-C3 177°; C5-C6-S7-H18 178°; O1 on C2 equatorial; S7 on C6 axial | 0.0
2: H9-O1-C2-C3 178°; C5-C6-S7-H18 -41°; O1 on C2 equatorial; S7 on C6 axial | 4.4
3: H9-O1-C2-C3 176°; C5-C6-S7-H18 41°; O1 on C2 equatorial; S7 on C6 axial | 5.7
4: H9-O1-C2-C3 -53°; C5-C6-S7-H18 175°; O1 on C2 equatorial; S7 on C6 axial | 12.8
5: H9-O1-C2-C3 60°; C5-C6-S7-H18 55° | 14.7

19
O[C@@H]1CCC[C@@H](S)N1 conformer 1, 0.0 kJ/mol
O 2.2110 -1.1919 0.8220
C 1.1514 -0.3080 0.5508
C -0.0736 -0.7914 1.2979
C -1.2634 0.1004 0.9532
C -1.4844 0.1372 -0.5557
C -0.2070 0.5156 -1.3105
S 0.0785 2.3082 -1.0957
N 0.9603 -0.2539 -0.8961
H 2.9643 -0.8905 0.3068
H 1.3922 0.7086 0.8752
H -0.2697 -1.8258 1.0022
H 0.1269 -0.7848 2.3690
H -2.1641 -0.2592 1.4501
H -1.0783 1.1114 1.3234
H -1.7771 -0.8591 -0.8986
H -2.2923 0.8208 -0.8195
H -0.3455 0.3409 -2.3753
H 1.2273 2.3317 -1.7794
H 0.8434 -1.2104 -1.2199

19
O[C@@H]1CCC[C@@H](S)N1 conformer 2, 4.4 kJ/mol
O -1.1193 0.5613 -2.4284
C -0.7931 0.0600 -1.1564
C -0.9213 1.1862 -0.1533
C -0.4817 0.6900 1.2213
C 0.9391 0.1432 1.1561
C 1.1004 -0.9136 0.0632
S 0.2919 -2.5064 0.4782
N 0.5518 -0.5076 -1.2245
H -1.0082 -0.1619 -3.0516
H -1.4679 -0.7521 -0.8693
H -1.9518 1.5402 -0.1345
H -0.2894 2.0152 -0.4841
H -1.1603 -0.0965 1.5576
H -0.5363 1.4957 1.9526
H 1.2514 -0.2615 2.1198
H 1.6261 0.9608 0.9137
H 2.1563 -1.1242 -0.0936
H 0.6519 -2.5233 1.7662
H 1.1606 0.1944 -1.6330

19
O[C@@H]1CCC[C@@H](S)N1 conformer 3, 5.7 kJ/mol
O -0.6798 0.8709 2.4433
C -0.3201 0.7057 1.0952
C -1.3804 -0.1421 0.4230
C -0.9820 -0.4072 -1.0268
C 0.4154 -1.0148 -1.1031
C 1.4449 -0.1921 -0.3215
S 1.9773 1.3075 -1.2152
N 1.0090 0.1127 1.0385
H 0.0379 1.3523 2.8644
H -0.2513 1.6745 0.5874
H -1.4595 -1.0828 0.9748
H -2.3464 0.3590 0.4820
H -1.0188 0.5279 -1.5920
H -1.6993 -1.0765 -1.5006
H 0.3865 -2.0095 -0.6480
H 0.7385 -1.1353 -2.1363
H 2.3718 -0.7581 -0.2379
H 0.7812 1.6638 -1.6931
H 0.9752 -0.7558 1.5659

19
O[C@@H]1CCC[C@@H](S)N1 conformer 4, 12.8 kJ/mol
O -0.1055 1.1205 -2.3859
C 0.2262 0.7137 -1.0736
C 0.6979 -0.7326 -1.0308
C 0.8872 -1.1786 0.4163
C -0.4052 -0.9761 1.1990
C -0.9302 0.4558 1.0598
S 0.1173 1.5432 2.0957
N -0.9825 0.9432 -0.3072
H 0.6435 0.9302 -2.9537
H 1.0042 1.3576 -0.6510
H 1.6323 -0.8350 -1.5883
H -0.0564 -1.3515 -1.5254
H 1.6908 -0.5979 0.8745
H 1.1880 -2.2253 0.4552
H -1.1744 -1.6450 0.8034
H -0.2703 -1.2236 2.2529
H -1.9408 0.5146 1.4575
H -0.4658 2.6793 1.6994
H -1.7565 0.5074 -0.7977

O[C@@H]1CCC[C@H](S)N1

1: H9-O1-C2-C3 76°; C5-C6-S7-H18 179°; O1 on C2 axial; S7 on C6 axial | 0.0
2: H9-O1-C2-C3 66°; C5-C6-S7-H18 -64°; O1 on C2 equatorial; S7 on C6 equatorial | 2.1
3: H9-O1-C2-C3 62°; C5-C6-S7-H18 55°; O1 on C2 axial; S7 on C6 axial | 3.9
4: H9-O1-C2-C3 174°; C5-C6-S7-H18 -64°; O1 on C2 axial; S7 on C6 axial | 4.3
5: H9-O1-C2-C3 173°; C5-C6-S7-H18 -178°; O1 on C2 equatorial; S7 on C6 equatorial | 5.5

19
O[C@@H]1CCC[C@H](S)N1 conformer 1, 0.0 kJ/mol
O 1.5074 1.3731 -0.8191
C 1.0424 0.9160 0.4439
C 1.3510 -0.5576 0.6737
C 0.4119 -1.4659 -0.1091
C -1.0336 -1.1261 0.2334
C -1.3199 0.3484 -0.0140
S -1.4158 0.5621 -1.8753
N -0.3647 1.1660 0.6765
H 0.9030 1.0420 -1.4943
H 1.5953 1.5145 1.1659
H 2.3894 -0.7305 0.3964
H 1.2461 -0.7633 1.7411
H 0.6157 -2.5102 0.1254
H 0.5818 -1.3468 -1.1813
H -1.2077 -1.3139 1.2949
H -1.7342 -1.7368 -0.3351
H -2.3116 0.6072 0.3468
H -1.6873 1.8716 -1.8485
H -0.5693 2.1501 0.5789

19
O[C@@H]1CCC[C@H](S)N1 conformer 2, 2.1 kJ/mol
O -0.6642 -1.9399 -1.7773
C -0.5403 -0.7074 -1.1148
C 0.8329 -0.0851 -1.2804
C 0.9388 1.2089 -0.4822
C 0.5832 0.9632 0.9807
C -0.7881 0.3168 1.0802
S -1.2968 -0.0214 2.7834
N -0.8037 -0.9156 0.3037
H -0.0735 -2.5526 -1.3290
H -1.2945 -0.0608 -1.5826
H 1.5713 -0.8063 -0.9192
H 1.0165 0.0834 -2.3409
H 1.9418 1.6268 -0.5640
H 0.2524 1.9510 -0.9005
H 1.3127 0.2893 1.4356
H 0.5848 1.8923 1.5491
H -1.5424 1.0377 0.7296
H -0.3263 -0.9121 3.0231
H -1.7047 -1.3681 0.4057

19
O[C@@H]1CCC[C@H](S)N1 conformer 3, 3.9 kJ/mol
O -1.1413 -0.1563 -1.9483
C 0.1663 0.2053 -1.5203
C 0.9108 -0.9695 -0.9026
C 0.3955 -1.2830 0.4964
C 0.4852 -0.0365 1.3656
C -0.2372 1.1432 0.7319
S -2.0955 0.9378 0.8141
N 0.2069 1.3396 -0.6210
H -1.6509 -0.4368 -1.1806
H 0.6629 0.5156 -2.4375
H 0.8052 -1.8270 -1.5651
H 1.9698 -0.7100 -0.8487
H 0.9765 -2.0912 0.9395
H -0.6396 -1.6287 0.4531
H 1.5339 0.2521 1.4766
H 0.0842 -0.2182 2.3624
H -0.0285 2.0536 1.2883
H -2.1686 0.7669 2.1402
H -0.2357 2.1432 -1.0442

19
O[C@@H]1CCC[C@H](S)N1 conformer 4, 4.3 kJ/mol
O -0.3814 1.6904 1.0954
C -1.0259 0.9536 0.0478
C -1.3533 -0.4035 0.6390
C -0.0856 -1.2260 0.8331
C 0.6633 -1.3439 -0.4871
C 0.9633 0.0234 -1.0918
S 2.4243 0.8500 -0.3140
N -0.2494 0.8047 -1.1558
H -0.0789 2.5255 0.7314
H -1.9414 1.4767 -0.2363
H -1.8731 -0.2515 1.5833
H -2.0295 -0.9176 -0.0454
H -0.3351 -2.2184 1.2074
H 0.5478 -0.7522 1.5842
H 0.0384 -1.8838 -1.2034
H 1.5940 -1.8941 -0.3669
H 1.3205 -0.1105 -2.1126
H 1.8965 0.9864 0.9065
H -0.0944 1.6909 -1.6147

O[C@@H]1CCCCN1

1: H8-O1-C2-C3 68°; O1 on C2 equatorial | 0.0
2: H8-O1-C2-C3 169°; O1 on C2 axial | 4.4
3: H8-O1-C2-C3 -70°; O1 on C2 equatorial | 12.2
4: H8-O1-C2-C3 -42°; O1 on C2 equatorial | 16.5
5: H8-O1-C2-C3 -44°; O1 on C2 axial | 20.4

18
O[C@@H]1CCCCN1 conformer 1, 0.0 kJ/mol
O 2.4815 0.2073 -0.8639
C 1.1423 -0.1580 -0.6335
C 0.1735 0.9793 -0.9002
C -1.2580 0.5635 -0.5782
C -1.3450 0.0436 0.8517
C -0.3367 -1.0731 1.0593
N 1.0075 -0.5900 0.7464
H 2.7040 0.8531 -0.1865
H 0.9489 -0.9736 -1.3438
H 0.2759 1.2896 -1.9397
H 0.4664 1.8206 -0.2661
H -1.5682 -0.2275 -1.2673
H -1.9395 1.4004 -0.7305
H -1.1251 0.8523 1.5514
H -2.3488 -0.3230 1.0692
H -0.6207 -1.9288 0.4279
H -0.3435 -1.4119 2.0943
H 1.6858 -1.3239 0.9095

18
O[C@@H]1CCCCN1 conformer 2, 4.4 kJ/mol
O 1.6438 1.1170 0.8167
C 0.8943 0.9901 -0.3753
C -0.5551 1.2944 -0.0217
C -1.1783 0.1766 0.8057
C -1.0057 -1.1609 0.0940
C 0.4717 -1.4099 -0.1811
N 1.1206 -0.3330 -0.9329
H 2.5136 0.7573 0.6231
H 1.2485 1.7070 -1.1226
H -1.1093 1.4125 -0.9567
H -0.5939 2.2467 0.5073
H -2.2328 0.3874 0.9851
H -0.6857 0.1328 1.7789
H -1.5550 -1.1494 -0.8527
H -1.4131 -1.9756 0.6950
H 0.6231 -2.3359 -0.7343
H 0.9983 -1.5121 0.7691
H 0.8151 -0.3451 -1.8975

18
O[C@@H]1CCCCN1 conformer 3, 12.2 kJ/mol
O 2.5180 -0.6431 0.0503
C 1.2666 0.0129 -0.0045
C 0.4116 -0.2526 1.2206
C -0.9723 0.3659 1.0466
C -1.6092 -0.1238 -0.2493
C -0.6744 0.1379 -1.4187
N 0.6061 -0.5165 -1.1723
H 3.0457 -0.2171 0.7284
H 1.4335 1.1028 -0.0940
H 0.3370 -1.3348 1.3349
H 0.9106 0.1509 2.1042
H -0.8808 1.4556 1.0108
H -1.6035 0.1300 1.9032
H -1.7960 -1.1972 -0.1838
H -2.5645 0.3739 -0.4202
H -1.0882 -0.2637 -2.3422
H -0.5650 1.2265 -1.5485
H 1.2247 -0.4076 -1.9656

18
O[C@@H]1CCCCN1 conformer 4, 16.5 kJ/mol
O 0.5403 2.5055 0.5550
C 0.5208 1.0935 0.5168
C 0.6934 0.5643 -0.9016
C 0.5433 -0.9550 -0.9164
C -0.7826 -1.3617 -0.2826
C -0.9166 -0.7423 1.1063
N -0.7313 0.7050 1.1242
H 1.2338 2.8079 -0.0343
H 1.3194 0.6804 1.1483
H 1.6707 0.8576 -1.2954
H -0.0732 1.0275 -1.5295
H 1.3651 -1.4026 -0.3499
H 0.6195 -1.3339 -1.9356
H -1.6081 -1.0156 -0.9112
H -0.8598 -2.4484 -0.2164
H -1.8906 -0.9647 1.5398
H -0.1643 -1.1789 1.7691
H -1.4797 1.1614 0.6136